## Reaction enthalpies from bond strengths (computed, gas phase, 298.15 K, bond dissociation enthalpies in kJ/mol, ±2 kJ/mol)

O=CC1CCCOC1 + S (hydrogen sulfide) → O=CS + C1CCOCC1
Broken: C-C in O=CC1CCCOC1 349.7, S-H in S (hydrogen sulfide) 380.5
Formed: C-S in O=CS 309.2, C-H in C1CCOCC1 419.8
ΔH = 730.2 - 729.0 = 1.2 kJ/mol

C=C=CBr + BrBr (bromine) → Br (hydrogen bromide) + BrC=C=CBr
Broken: H-C in C=C=CBr 373.1, Br-Br in BrBr (bromine) 192.5
Formed: H-Br in Br (hydrogen bromide) 364.7, C-Br in BrC=C=CBr 233.9
ΔH = 565.6 - 598.6 = -33.0 kJ/mol

CC(=O)OOCC1CO1 + C (methane) → COC(C)=O (methyl acetate) + OCC1CO1 (hydroxymethyloxirane)
Broken: O-O in CC(=O)OOCC1CO1 157.8, C-H in C (methane) 438.0
Formed: O-C in COC(C)=O (methyl acetate) 364.8, O-H in OCC1CO1 (hydroxymethyloxirane) 449.9
ΔH = 595.8 - 814.7 = -218.9 kJ/mol